**Conformers, computed (isolated molecules, atoms numbered as in the SMILES, hydrogens last, ±0.004 eV)**

CS[C@@H]1C[C@@](O)(F)[C@](C)(F)O[C@@]1(F)C(C)(C)CC#N:

conformer  shape                                                                                                                                                                                                                     energy above the lowest (eV)
1          C1-S2-C3-C4 66°; C4-C5-O6-H26 44°; O11-C12-C14-C15 -160°; C12-C14-C17-C18 -175°; S2 on C3 equatorial; O6 on C5 equatorial; F7 on C5 axial; C9 on C8 equatorial; F10 on C8 axial; F13 on C12 axial; C14 on C12 equatorial  0.000
2          C1-S2-C3-C4 -84°; C4-C5-O6-H26 -72°; O11-C12-C14-C15 -65°; C12-C14-C17-C18 -82°; S2 on C3 equatorial; O6 on C5 equatorial; F7 on C5 axial; C9 on C8 equatorial; F10 on C8 axial; F13 on C12 axial; C14 on C12 equatorial  0.076
3          C1-S2-C3-C4 62°; C4-C5-O6-H26 -88°; O11-C12-C14-C15 -157°; C12-C14-C17-C18 -59°; S2 on C3 equatorial; O6 on C5 equatorial; F7 on C5 axial; C9 on C8 equatorial; F10 on C8 axial; F13 on C12 axial; C14 on C12 equatorial  0.077
4          C1-S2-C3-C4 -83°; C4-C5-O6-H26 -75°; O11-C12-C14-C15 -171°; C12-C14-C17-C18 76°; S2 on C3 equatorial; O6 on C5 equatorial; F7 on C5 axial; C9 on C8 equatorial; F10 on C8 axial; F13 on C12 axial; C14 on C12 equatorial  0.082
5          C1-S2-C3-C4 -79°; C4-C5-O6-H26 -79°; O11-C12-C14-C15 81°; C12-C14-C17-C18 -178°; S2 on C3 equatorial; O6 on C5 equatorial; F7 on C5 axial; C9 on C8 equatorial; F10 on C8 axial; F13 on C12 axial; C14 on C12 equatorial  0.082

CS[C@@H]1C[C@@](O)(F)[C@](C)(F)O[C@]1(F)C(C)(C)CC#N:

conformer  shape                                                                                                                                                                                                                  energy above the lowest (eV)
1          C1-S2-C3-C4 -67°; C4-C5-O6-H26 -163°; O11-C12-C14-C15 69°; C12-C14-C17-C18 179°; S2 on C3 axial; O6 on C5 axial; F7 on C5 equatorial; C9 on C8 axial; F10 on C8 equatorial; F13 on C12 axial; C14 on C12 equatorial    0.000
2          C1-S2-C3-C4 -49°; C4-C5-O6-H26 -161°; O11-C12-C14-C15 -50°; C12-C14-C17-C18 -175°; S2 on C3 axial; O6 on C5 axial; F7 on C5 equatorial; C9 on C8 axial; F10 on C8 equatorial; F13 on C12 axial; C14 on C12 equatorial  0.021
3          C1-S2-C3-C4 -49°; C4-C5-O6-H26 -159°; O11-C12-C14-C15 -168°; C12-C14-C17-C18 -61°; S2 on C3 axial; O6 on C5 axial; F7 on C5 equatorial; C9 on C8 axial; F10 on C8 equatorial; F13 on C12 axial; C14 on C12 equatorial  0.037
4          C1-S2-C3-C4 73°; C4-C5-O6-H26 -165°; O11-C12-C14-C15 -53°; C12-C14-C17-C18 -175°; S2 on C3 axial; O6 on C5 axial; F7 on C5 equatorial; C9 on C8 axial; F10 on C8 equatorial; F13 on C12 axial; C14 on C12 equatorial   0.070
5          C1-S2-C3-C4 -80°; C4-C5-O6-H26 -163°; O11-C12-C14-C15 -62°; C12-C14-C17-C18 70°; S2 on C3 axial; O6 on C5 axial; F7 on C5 equatorial; C9 on C8 axial; F10 on C8 equatorial; F13 on C12 axial; C14 on C12 equatorial    0.080